# Computed proton affinities (gas phase, 298.15 K, from a machine-learned potential, ±0.5 kcal/mol)

## ON=C(Cl)CC(F)F

ion formed,atom,proton affinity (kcal/mol)
O[NH+]=C(Cl)CC(F)F,N,194.9
[OH2+]N=C(Cl)CC(F)F,O,172.4

## C#CCC(=O)c1cccc(O)c1

ion formed,atom,proton affinity (kcal/mol)
C#CCC(=[OH+])c1cccc(O)c1,O,208.3
C#CCC(=O)c1cccc([OH2+])c1,O,175.7

## CC(CC=O)C(=O)O

ion formed,atom,proton affinity (kcal/mol)
CC(CC=O)C(O)=[OH+],O,204.8

## CC(=O)C1CC(C(C)(C)C)C(=O)O1

ion formed,atom,proton affinity (kcal/mol)
CC(=O)C1CC(C(C)(C)C)C(=[OH+])O1,O,204.5
CC(=[OH+])C1CC(C(C)(C)C)C(=O)O1,O,198.0
CC(=O)C1CC(C(C)(C)C)C(=O)[OH+]1,O,192.6

## CSC1CC(C)CCC1=O

ion formed,atom,proton affinity (kcal/mol)
CSC1CC(C)CCC1=[OH+],O,207.5
C[SH+]C1CC(C)CCC1=O,S,206.3

## Clc1ccc(Cl)nc1

ion formed,atom,proton affinity (kcal/mol)
Clc1ccc(Cl)[nH+]c1,N,210.6